Conformers (computed, isolated molecules, atoms numbered as in the SMILES, hydrogens last, ±0.4 kJ/mol):

**Cc1ccc2c(CN)cnc(O)c2c1NC(=O)c1cnccc1F**

conformer	shape	ΔE (kJ/mol)
1	C5-C6-C7-N8 67°; C6-C7-N8-H32 176°; N10-C11-O12-H35 0°; C13-C14-N15-C16 -120°; C14-N15-C16-O17 -7°	0.0
2	C5-C6-C7-N8 -73°; C6-C7-N8-H32 56°; N10-C11-O12-H35 0°; C13-C14-N15-C16 -120°; C14-N15-C16-O17 -8°	1.1
3	C5-C6-C7-N8 -74°; C6-C7-N8-H32 56°; N10-C11-O12-H35 0°; C13-C14-N15-C16 120°; C14-N15-C16-O17 7°	1.2
4	C5-C6-C7-N8 -178°; C6-C7-N8-H32 58°; N10-C11-O12-H35 -1°; C13-C14-N15-C16 121°; C14-N15-C16-O17 6°	4.3
5	C5-C6-C7-N8 174°; C6-C7-N8-H32 -71°; N10-C11-O12-H35 -1°; C13-C14-N15-C16 120°; C14-N15-C16-O17 7°	4.3

**OC(O)SCc1nocc1Cl**

conformer	shape	ΔE (kJ/mol)
1	H12-O1-C2-O3 -38°; O1-C2-O3-H14 -67°; O1-C2-S4-C5 50°; C2-S4-C5-C6 83°; S4-C5-C6-N7 -79°; hydrogen bond O3-H···N7 1.97 Å	0.0
2	H12-O1-C2-O3 -47°; O1-C2-O3-H14 -55°; O1-C2-S4-C5 -36°; C2-S4-C5-C6 -59°; S4-C5-C6-N7 101°; hydrogen bond O1-H···N7 2.04 Å	4.0
3	H12-O1-C2-O3 178°; O1-C2-O3-H14 -59°; O1-C2-S4-C5 56°; C2-S4-C5-C6 82°; S4-C5-C6-N7 -96°; hydrogen bond O3-H···N7 2.09 Å	5.1
4	H12-O1-C2-O3 -58°; O1-C2-O3-H14 -62°; O1-C2-S4-C5 -173°; C2-S4-C5-C6 78°; S4-C5-C6-N7 -100°	5.1
5	H12-O1-C2-O3 87°; O1-C2-O3-H14 54°; O1-C2-S4-C5 54°; C2-S4-C5-C6 67°; S4-C5-C6-N7 -97°	5.5

**C=CC(=C)/C=C/C(N)=O**

conformer	shape	ΔE (kJ/mol)
1	C1-C2-C3-C4 -44°; C2-C3-C5-C6 -7°; C5-C6-C7-N8 178°; C6-C7-N8-H17 -172°	0.0
2	C1-C2-C3-C4 -175°; C2-C3-C5-C6 -139°; C5-C6-C7-N8 179°; C6-C7-N8-H17 -178°	0.7
3	C1-C2-C3-C4 -156°; C2-C3-C5-C6 23°; C5-C6-C7-N8 -176°; C6-C7-N8-H17 174°	2.6
4	C1-C2-C3-C4 44°; C2-C3-C5-C6 6°; C5-C6-C7-N8 -21°; C6-C7-N8-H17 -25°	6.1
5	C1-C2-C3-C4 -174°; C2-C3-C5-C6 -141°; C5-C6-C7-N8 -24°; C6-C7-N8-H17 -24°	7.1